Bonds broken and formed (computed, gas phase, 298.15 K, bond dissociation enthalpies in kJ/mol, machine-learned potential, ±2 kJ/mol)

[N-]=[N+]=NC(=O)Cc1ccc(F)cc1 + C -> CN=[N+]=[N-] + O=CCc1ccc(F)cc1: ΔH 95 kJ/mol
  broken: N-C in [N-]=[N+]=NC(=O)Cc1ccc(F)cc1 328, C-H in C 438
  formed: N-C in CN=[N+]=[N-] 297, C-H in O=CCc1ccc(F)cc1 374